Tautomers, calculated (gas phase, 298.15 K, ±0.014 to 0.03 eV):

{"tautomer_a": "O=NCCB(O)O", "tautomer_b": "ON=CCB(O)O", "delta_h_a_to_b_ev": -0.779, "delta_g_a_to_b_ev": -0.750, "b_at_equilibrium": ">99"}
{"tautomer_a": "OC(O)=Cc1ccc(C(F)(F)F)cc1", "tautomer_b": "O=C(O)Cc1ccc(C(F)(F)F)cc1", "delta_h_a_to_b_ev": -0.899, "delta_g_a_to_b_ev": -0.897, "b_at_equilibrium": ">99"}
{"tautomer_a": "CS(=O)(=O)C=C(O)C=CCC(N)=O", "tautomer_b": "CS(=O)(=O)CC(=O)C=CCC(N)=O", "delta_h_a_to_b_ev": -0.269, "delta_g_a_to_b_ev": -0.256, "b_at_equilibrium": ">99"}
{"tautomer_a": "CS(=O)(=O)CC(=O)CC=CC(=N)O", "tautomer_b": "CS(=O)(=O)CC(=O)C=CCC(N)=O", "delta_h_a_to_b_ev": -0.623, "delta_g_a_to_b_ev": -0.617, "b_at_equilibrium": ">99"}
{"tautomer_a": "CS(=O)(=O)CC(=O)C=CCC(=N)O", "tautomer_b": "CS(=O)(=O)CC(=O)C=CCC(N)=O", "delta_h_a_to_b_ev": -0.574, "delta_g_a_to_b_ev": -0.575, "b_at_equilibrium": ">99"}
{"tautomer_a": "CS(=O)(=O)C=C(O)C=CC=C(N)O", "tautomer_b": "CS(=O)(=O)CC(=O)C=CCC(N)=O", "delta_h_a_to_b_ev": -0.944, "delta_g_a_to_b_ev": -0.958, "b_at_equilibrium": ">99"}
{"tautomer_a": "C#CC=C(O)c1cccc(Cc2ccccc2)c1", "tautomer_b": "C#CCC(=O)c1cccc(Cc2ccccc2)c1", "delta_h_a_to_b_ev": -0.136, "delta_g_a_to_b_ev": -0.137, "b_at_equilibrium": ">99"}
{"tautomer_a": "CC(C)=C1N=CC(C(F)(F)F)=CN1", "tautomer_b": "CC(C)c1ncc(C(F)(F)F)cn1", "delta_h_a_to_b_ev": -0.842, "delta_g_a_to_b_ev": -0.811, "b_at_equilibrium": ">99"}
{"tautomer_a": "C[Si](C)(C)C=C(O)OCBr", "tautomer_b": "C[Si](C)(C)CC(=O)OCBr", "delta_h_a_to_b_ev": -1.068, "delta_g_a_to_b_ev": -1.058, "b_at_equilibrium": ">99"}
{"tautomer_a": "C=C(O)OCCc1cccc(-c2ccccc2)c1", "tautomer_b": "CC(=O)OCCc1cccc(-c2ccccc2)c1", "delta_h_a_to_b_ev": -1.122, "delta_g_a_to_b_ev": -1.142, "b_at_equilibrium": ">99"}
{"tautomer_a": "CC(CC=[N+]([O-])O)OO", "tautomer_b": "CC(CC[N+](=O)[O-])OO", "delta_h_a_to_b_ev": -0.382, "delta_g_a_to_b_ev": -0.388, "b_at_equilibrium": ">99"}